Bond strengths of NCc1ccccc1C(N)=O, computed (isolated molecules, 298.15 K, machine-learned potential, ±0.02 eV):

bond: radicals formed; bond dissociation enthalpy (eV)
C-N: amino radical, [NH2] + [CH2]c1ccccc1C(N)=O; 3.336
C-H: N[CH]c1ccccc1C(N)=O + hydrogen atom, [H]; 3.508
C-C: [CH2]N + NC(=O)c1[c]cccc1; 4.138
C-N: NCc1ccccc1[C]=O + amino radical, [NH2]; 4.330
N-H: [NH]Cc1ccccc1C(N)=O + hydrogen atom, [H]; 4.415
C-C: NCc1[c]cccc1 + N[C]=O; 4.442
C-H: NCc1[c]cccc1C(N)=O + hydrogen atom, [H]; 4.870
C-H: NCc1c[c]ccc1C(N)=O + hydrogen atom, [H]; 4.893
C-H: NCc1cc[c]cc1C(N)=O + hydrogen atom, [H]; 4.897
C-H: NCc1ccc[c]c1C(N)=O + hydrogen atom, [H]; 4.897
N-H: [NH]C(=O)c1ccccc1CN + hydrogen atom, [H]; 4.901